## Geometry, computed (isolated molecules, Å, at the energy minimum)

14
C5H6N2O
N 2.023 1.758 0.540
C -0.117 1.765 -0.309
C -1.596 -1.548 -0.406
H 2.797 -0.030 1.117
H -0.852 -2.078 -1.002
H 0.794 -1.381 0.527
C 0.797 -0.315 0.368
H -1.508 -1.844 0.640
C -0.271 0.377 -0.161
O -1.449 -0.143 -0.549
H -2.589 -1.782 -0.770
H -0.927 2.353 -0.719
N 0.978 2.422 0.026
C 1.921 0.447 0.698

Structure: COc1ccnnc1

22
C7H11N3O
C 3.744 1.621 0.666
N -1.748 -1.039 -0.553
H -2.568 -1.597 1.282
O 2.794 1.024 1.541
C 1.672 0.557 0.954
H -3.621 -1.810 -0.125
C 0.705 -0.028 1.780
H 0.222 0.283 -1.912
H -2.981 -1.289 -2.191
C -2.083 -0.738 -1.927
H -1.286 -1.059 -2.594
H 4.572 1.920 1.299
H 4.077 0.910 -0.087
H -3.352 -0.190 0.552
N 1.495 0.664 -0.345
C 0.355 0.170 -0.848
N -0.416 -0.522 1.288
H 3.317 2.487 0.163
C -0.603 -0.453 -0.042
H -2.269 0.331 -2.095
H 0.859 -0.081 2.849
C -2.885 -1.160 0.343

Structure: COc1cnc(N(C)C)cn1

24
C7H14OS2
H -1.511 -0.324 0.875
H 3.581 0.263 1.258
C 3.085 1.080 1.775
H -4.163 -0.187 -1.852
H 3.751 1.940 1.792
H 0.471 -0.091 2.187
H 0.600 -1.665 -1.719
C -0.787 0.383 0.462
O -2.193 -2.027 -0.731
H 1.503 -0.158 -1.575
S 1.588 1.599 0.921
H 2.858 0.788 2.799
C 1.082 -1.090 0.333
H -3.024 1.173 -2.030
C 0.724 -0.764 -1.118
H -1.147 1.396 0.631
H 2.144 -1.284 0.474
S -1.938 -0.933 -1.704
C -3.253 0.268 -1.470
H -0.530 0.954 -1.652
C -0.579 0.062 -1.027
C 0.568 0.112 1.121
H 0.528 -1.973 0.660
H -3.359 0.476 -0.408

Structure: CS[C@@H]1CC[C@@H]([S@](C)=O)C1

39
C15H20ClNO2
C 1.641 -0.690 -0.197
H -0.822 -0.005 -1.139
H 1.223 1.312 0.510
C -5.473 0.894 -0.298
C -3.599 2.239 0.337
C 1.149 -1.373 1.079
H 3.636 -2.033 2.146
H 4.903 -1.841 0.029
C 1.004 0.682 -0.357
H -2.624 -0.877 -0.589
H 0.108 2.780 -1.765
C 3.165 -0.587 -0.191
C -2.737 1.183 0.046
H 0.063 -1.475 1.060
C -4.967 2.105 0.160
C 1.804 -2.737 1.273
H 1.521 3.200 -0.779
H 3.775 -3.612 1.390
H 1.340 -1.295 -1.063
O -0.874 2.291 1.009
H 3.463 0.079 0.627
H -5.054 -1.115 -0.909
H 1.390 -0.731 1.933
H 1.498 -3.400 0.458
C 1.185 2.638 -1.653
H -3.175 3.162 0.706
H 1.690 3.002 -2.542
C 3.323 -2.625 1.281
C -4.636 -0.178 -0.573
C -3.266 -0.027 -0.401
H -5.640 2.921 0.376
O 1.517 1.266 -1.528
Cl -7.178 0.714 -0.521
C 3.818 -1.950 0.007
H 3.583 -2.588 -0.850
N -0.437 0.580 -0.418
H 3.506 -0.127 -1.116
H 1.449 -3.190 2.200
C -1.272 1.412 0.263

Structure: CO[C@@H](NC(=O)c1ccc(Cl)cc1)C1CCCCC1